Acidities, computed (isolated molecules, 298.15 K, machine-learned potential, ±0.02 eV)

C=CC(S)OC=N

ion formed: atom | deprotonation enthalpy (eV)
- C=CC([S-])OC=N: S | 14.773

C#CC(C=C)OCC=CC=C

- [C-]#CC(C=C)OCC=CC=C: C | 15.992

C#CC(C=C)OCC=CNC(C)=O

- C#CC(C=C)OCC=C[N-]C(C)=O: N | 15.092
- [C-]#CC(C=C)OCC=CNC(C)=O: C | 15.448
- C#CC(C=C)OCC=CNC([CH2-])=O: C | 15.847

C#CC(C=C)OCC=Cc1ccc(Cl)cc1

- [C-]#CC(C=C)OCC=Cc1ccc(Cl)cc1: C | 15.871

C#CC=CCOC(C=C)c1ccncc1

- [C-]#CC=CCOC(C=C)c1ccncc1: C | 15.671

C#CCC(C=C)OCC=CC1CC1

- [C-]#CCC(C=C)OCC=CC1CC1: C | 16.178

C#CCC(C=C)OCC=Cc1ccncc1

- [C-]#CCC(C=C)OCC=Cc1ccncc1: C | 16.115

C#CCC=CCOC(C=C)B(O)O

- C#CCC=CCOC(C=C)B([O-])O: O | 15.574
- [C-]#CCC=CCOC(C=C)B(O)O: C | 15.739